# Calculated electron affinities of radicals (gas phase, 298.15 K, ±0.5 kcal/mol)

radical	anion	electron affinity (kcal/mol)
[CH2]S(=O)CC(C=O)=NC	[CH2-]S(=O)CC(C=O)=NC	49.9
CN=C([CH]C(=O)O)Cc1ccc(OC)cc1	CN=C([CH-]C(=O)O)Cc1ccc(OC)cc1	58.1
CN=C([CH]S(C)=O)C=O	CN=C(C=O)[CH-]S(C)=O	59.0
CN=C([CH]C#N)Cc1cccs1	CN=C([CH-]C#N)Cc1cccs1	60.1
CN=C(CB([O])O)OC	CN=C(CB([O-])O)OC	76.2
CN=C(CB([O])O)C(C)C	CN=C(CB([O-])O)C(C)C	77.9
CN=C(CC([O])=O)Cc1ccc(OC)cc1	CN=C(CC(=O)[O-])Cc1ccc(OC)cc1	87.9
CN=C(CB([O])O)c1ccc([N+](=O)[O-])cc1	CN=C(CB([O-])O)c1ccc([N+](=O)[O-])cc1	89.4